Reaction enthalpies from bond strengths (computed, gas phase, 298.15 K, bond dissociation enthalpies in kJ/mol, machine-learned potential, ±3 kJ/mol)

O=C(O)CC(=O)NCc1ccccc1 + hydrogen fluoride (F) → O=C(O)CC(=O)F + aminomethylbenzene (NCc1ccccc1)
Broken: C-N in O=C(O)CC(=O)NCc1ccccc1 421, F-H in hydrogen fluoride (F) 570
Formed: C-F in O=C(O)CC(=O)F 503, N-H in aminomethylbenzene (NCc1ccccc1) 418
ΔH = 991 - 921 = 70 kJ/mol

FC(F)(F)Oc1ccc2nnncc2c1 + chlorine (ClCl) → hydrogen chloride (Cl) + FC(F)(F)Oc1cc(Cl)c2nnncc2c1
Broken: H-C in FC(F)(F)Oc1ccc2nnncc2c1 487, Cl-Cl in chlorine (ClCl) 242
Formed: H-Cl in hydrogen chloride (Cl) 431, C-Cl in FC(F)(F)Oc1cc(Cl)c2nnncc2c1 404
ΔH = 729 - 835 = -106 kJ/mol

NCNC(C=Cc1ccc2cnnnc2c1)c1cn[nH]c1F + chlorine (ClCl) → hydrogen chloride (Cl) + NC(Cl)NC(C=Cc1ccc2cnnnc2c1)c1cn[nH]c1F
Broken: H-C in NCNC(C=Cc1ccc2cnnnc2c1)c1cn[nH]c1F 385, Cl-Cl in chlorine (ClCl) 242
Formed: H-Cl in hydrogen chloride (Cl) 431, C-Cl in NC(Cl)NC(C=Cc1ccc2cnnnc2c1)c1cn[nH]c1F 346
ΔH = 627 - 777 = -150 kJ/mol